Conformers of N#CC/C(CC(F)F)=N/O (computed, isolated molecules, atoms numbered as in the SMILES, hydrogens last, machine-learned potential, ±0.1 kcal/mol)

| conformer | shape | relative energy (kcal/mol) |
| --- | --- | --- |
| 1 | C2-C3-C4-C5 -60°; C3-C4-C5-C6 -98°; C4-C5-C6-F7 60°; C4-N9-O10-H16 177° | 0.00 |
| 2 | C2-C3-C4-C5 179°; C3-C4-C5-C6 -99°; C4-C5-C6-F7 178°; C4-N9-O10-H16 178° | 1.39 |
| 3 | C2-C3-C4-C5 -59°; C3-C4-C5-C6 -23°; C4-C5-C6-F7 -176°; C4-N9-O10-H16 -179° | 1.66 |
| 4 | C2-C3-C4-C5 55°; C3-C4-C5-C6 -115°; C4-C5-C6-F7 62°; C4-N9-O10-H16 179° | 2.15 |